Calculated proton affinities (isolated molecules, 298.15 K, ±0.5 kcal/mol)

C=CN1CCC(Cl)C1

ion formed,atom,proton affinity (kcal/mol)
C=C[NH+]1CCC(Cl)C1,N,219.7

C=CN1CCC(N)C1

ion formed,atom,proton affinity (kcal/mol)
C=C[NH+]1CCC(N)C1,N,228.6
C=CN1CCC([NH3+])C1,N,222.7

C=CN1CCC(NC(C)=O)C1

ion formed,atom,proton affinity (kcal/mol)
C=C[NH+]1CCC(NC(C)=O)C1,N,234.5
C=CN1CCC(NC(C)=[OH+])C1,O,217.6

C=CN1CCC(OC(C)=O)C1

ion formed,atom,proton affinity (kcal/mol)
C=C[NH+]1CCC(OC(C)=O)C1,N,227.8
C=CN1CCC(OC(C)=[OH+])C1,O,199.2

C=CN1CCC(OC)C1

ion formed,atom,proton affinity (kcal/mol)
C=C[NH+]1CCC(OC)C1,N,225.9

C=CN1CCC(S(C)(=O)=O)C1

ion formed,atom,proton affinity (kcal/mol)
C=C[NH+]1CCC(S(C)(=O)=O)C1,N,223.9

C=CN1CCC(S)C1

ion formed,atom,proton affinity (kcal/mol)
C=C[NH+]1CCC(S)C1,N,222.2

C=CN1CCC([N+](=O)[O-])C1

ion formed,atom,proton affinity (kcal/mol)
C=C[NH+]1CCC([N+](=O)[O-])C1,N,217.4